Vibrations of O=C(O)C[C@@H](B(O)O)C(=O)O, C4H7BO6, calculated (isolated molecules, harmonic)

Harmonic vibrations (cm^-1): 38, 58, 70, 84, 131, 201, 233, 273, 365, 392, 408, 508, 531, 553, 598, 616, 642, 666, 675, 720, 736, 821, 899, 937, 990, 1032, 1093, 1127, 1167, 1177, 1211, 1243, 1282, 1333, 1378, 1398, 1436, 1459, 1480, 1774, 1818, 3026, 3070, 3129, 3732, 3762, 3772, 3856
Zero-point energy: 346 kJ/mol
Entropy at 298.15 K (vibrations below 60 cm^-1 counted as 60): 440.7 J/(mol K)
Rotational constants (GHz): 1.545, 0.790, 0.599